# Computed deprotonation enthalpies (isolated molecules, 298.15 K, from a machine-learned potential, ±0.02 eV)

## NCCC#CCF

| ion formed | atom | deprotonation enthalpy (eV) |
| --- | --- | --- |
| [NH-]CCC#CCF | N | 16.864 |

## NCCC#CCO

| ion formed | atom | deprotonation enthalpy (eV) |
| --- | --- | --- |
| NCCC#CC[O-] | O | 15.974 |
| [NH-]CCC#CCO | N | 16.876 |

## O=C(O)CC#CCO

| ion formed | atom | deprotonation enthalpy (eV) |
| --- | --- | --- |
| O=C([O-])CC#CCO | O | 14.478 |
| O=C(O)[CH-]C#CCO | C | 14.919 |

## O=CCC#CCC1CC1

| ion formed | atom | deprotonation enthalpy (eV) |
| --- | --- | --- |
| O=C[CH-]C#CCC1CC1 | C | 15.108 |